Conformers, computed (isolated molecules, atoms numbered as in the SMILES, hydrogens last, machine-learned potential, ±0.4 kJ/mol)

**CC(C)(C)[C@H]1CC[C@H](Nc2nnc[nH]2)NC1**

| conformer | shape | energy above the lowest (kJ/mol) |
| --- | --- | --- |
| 1 | C1-C2-C5-C6 179°; C7-C8-N9-C10 -51°; C8-N9-C10-N11 138°; C2 on C5 equatorial; N9 on C8 equatorial; hydrogen bond N14-H···N15 2.26 Å | 0.0 |
| 2 | C1-C2-C5-C6 -67°; C7-C8-N9-C10 173°; C8-N9-C10-N11 -4°; C2 on C5 equatorial; N9 on C8 equatorial | 4.5 |
| 3 | C1-C2-C5-C6 -64°; C7-C8-N9-C10 169°; C8-N9-C10-N11 114°; C2 on C5 equatorial; N9 on C8 equatorial | 13.3 |

**CC(C)(C)[C@H]1CC[C@@H](Nc2nnc[nH]2)NC1**

| conformer | shape | energy above the lowest (kJ/mol) |
| --- | --- | --- |
| 1 | C1-C2-C5-C6 175°; C7-C8-N9-C10 -169°; C8-N9-C10-N11 143°; C2 on C5 equatorial; N9 on C8 axial; hydrogen bond N14-H···N15 2.18 Å | 0.0 |
| 2 | C1-C2-C5-C6 67°; C7-C8-N9-C10 -164°; C8-N9-C10-N11 139°; hydrogen bond N14-H···N15 2.23 Å | 16.4 |
| 3 | C1-C2-C5-C6 179°; C7-C8-N9-C10 -75°; C8-N9-C10-N11 7°; C2 on C5 equatorial; N9 on C8 axial | 16.6 |
| 4 | C1-C2-C5-C6 -65°; C7-C8-N9-C10 -175°; C8-N9-C10-N11 103°; C2 on C5 equatorial; N9 on C8 axial | 17.9 |

**CC(C)(C)[C@@H]1CC[C@@H](OC(=O)c2nc3ccccc3[nH]2)CC1**

| conformer | shape | energy above the lowest (kJ/mol) |
| --- | --- | --- |
| 1 | C1-C2-C5-C6 62°; C7-C8-O9-C10 -157°; C8-O9-C10-O11 1°; O9-C10-C12-N13 1°; C2 on C5 equatorial; O9 on C8 equatorial | 0.0 |
| 2 | C1-C2-C5-C6 70°; C7-C8-O9-C10 -156°; C8-O9-C10-O11 1°; O9-C10-C12-N13 2°; C2 on C5 equatorial; O9 on C8 equatorial | 0.2 |
| 3 | C1-C2-C5-C6 58°; C7-C8-O9-C10 -81°; C8-O9-C10-O11 -1°; O9-C10-C12-N13 -179°; C2 on C5 equatorial; O9 on C8 equatorial | 8.1 |

**CC(C)(C)[C@H]1CC[C@@H]1Br**

| conformer | shape | energy above the lowest (kJ/mol) |
| --- | --- | --- |
| 1 | C1-C2-C5-C6 -177° | 0.0 |
| 2 | C1-C2-C5-C6 -172° | 9.5 |

**CC(C)(C)[C@H]1CC[C@H]1CCCc1nnsn1**

| conformer | shape | energy above the lowest (kJ/mol) |
| --- | --- | --- |
| 1 | C1-C2-C5-C6 71°; C7-C8-C9-C10 -75°; C8-C9-C10-C11 -180°; C9-C10-C11-C12 -62°; C10-C11-C12-N13 100° | 0.0 |
| 2 | C1-C2-C5-C6 -50°; C7-C8-C9-C10 -73°; C8-C9-C10-C11 -64°; C9-C10-C11-C12 -58°; C10-C11-C12-N13 100° | 0.4 |
| 3 | C1-C2-C5-C6 71°; C7-C8-C9-C10 -63°; C8-C9-C10-C11 179°; C9-C10-C11-C12 -63°; C10-C11-C12-N13 -70° | 3.0 |
| 4 | C1-C2-C5-C6 -173°; C7-C8-C9-C10 -76°; C8-C9-C10-C11 178°; C9-C10-C11-C12 177°; C10-C11-C12-N13 -146° | 3.3 |
| 5 | C1-C2-C5-C6 71°; C7-C8-C9-C10 -63°; C8-C9-C10-C11 177°; C9-C10-C11-C12 63°; C10-C11-C12-N13 70° | 3.8 |

**CC(C)(C)[C@H]1CC[C@@H]1CCCc1nnsn1**

| conformer | shape | energy above the lowest (kJ/mol) |
| --- | --- | --- |
| 1 | C1-C2-C5-C6 64°; C7-C8-C9-C10 65°; C8-C9-C10-C11 60°; C9-C10-C11-C12 55°; C10-C11-C12-N13 -99° | 0.0 |
| 2 | C1-C2-C5-C6 63°; C7-C8-C9-C10 63°; C8-C9-C10-C11 77°; C9-C10-C11-C12 -67°; C10-C11-C12-N13 -58° | 3.0 |
| 3 | C1-C2-C5-C6 69°; C7-C8-C9-C10 67°; C8-C9-C10-C11 -177°; C9-C10-C11-C12 -61°; C10-C11-C12-N13 -65° | 3.3 |
| 4 | C1-C2-C5-C6 -55°; C7-C8-C9-C10 65°; C8-C9-C10-C11 -178°; C9-C10-C11-C12 63°; C10-C11-C12-N13 -108° | 4.1 |
| 5 | C1-C2-C5-C6 -56°; C7-C8-C9-C10 66°; C8-C9-C10-C11 180°; C9-C10-C11-C12 -180°; C10-C11-C12-N13 -85° | 4.6 |